# Enthalpies of isomers, calculated (isolated molecules, 298.15 K)

## C8H16O2Si (±2 kJ/mol)

isomer: ΔH relative to the lowest isomer listed (kJ/mol)
CC(=O)/C=C/[C@@H](O)[Si](C)(C)C: 0
CC(=O)CO/C=C/[Si](C)(C)C: 19
C=CO[C@@H](/C=C\O)[Si](C)(C)C: 87
C#CCCC(O)(O)[Si](C)(C)C: 102

## C9H11NO2S (±1 kJ/mol)

C/N=C(\CCC(=O)O)c1cccs1: 0
C/N=C(/CCC(=O)O)c1cccs1: 1

## C11H15NS2 (±1 kJ/mol)

C=C[C@@H](S/C=C/N(C)C)c1cccs1: 0
C=C[C@@H](S/C=C\N(C)C)c1cccs1: 15

## C15H25NOS (±3 kJ/mol)

O=C(NC1CCSCC1)[C@@H]1CC[C@H]2CCC[C@@H]2C1: 0
O=C(NC1CCCC1)[C@@H]1CC[C@H]2CCSC[C@H]2C1: 9
CC(=O)N[C@@H]1CCC[C@@H]2S[C@@]3(C(C)C)C[C@H]3C[C@@H]21: 75
CO[C@@]1(N)CCc2c([C@@H](C)CC(C)C)csc2C1: 87

## C8H14NO2P (±0.9 kJ/mol)

CC(=O)N/C=C\C(=O)CP(C)C: 0
CC(=O)N/C=C/C(=O)CP(C)C: 27

## C6H8BrNO (±1.7 kJ/mol)

C=CN1C[C@@H](Br)CC1=O: 0
CC(C)c1nc(Br)co1: 33
C=C(Br)/C=C/NC(C)=O: 40
NC[C@@H](Br)c1ccco1: 61
COCc1ccc(Br)[nH]1: 81
CC(=O)N[C@@H]1C=C(Br)C1: 93
C=CC/C=N/C(=O)CBr: 103
N#C[C@@](O)(CBr)C1CC1: 114
N#CCC[C@@H](Br)[C@@H]1CO1: 125
CC(C)c1cc(Br)no1: 132
C#CC/C(=N\CBr)OC: 228
C#CN1CCO[C@@H](Br)C1: 243

## C13H23NO2S (±1.1 kJ/mol)

CS[C@@]12C[C@@H](C(C)C)CO[C@]1(C=O)C[C@H](C)N2: 0
CS[C@@]12C[C@@H](C(C)C)CO[C@]1(C=O)C[C@@H](C)N2: 4
CS[C@@]12C[C@@H](C(C)C)CO[C@@]1(C=O)C[C@H](C)N2: 34
CS[C@@]12C[C@@H](C(C)C)CO[C@@]1(C=O)C[C@@H](C)N2: 46

## C13H14BrNO (±1.1 kJ/mol)

Brc1ccccc1/C=N/[C@@H]1CCC[C@H]2O[C@@H]12: 0
Brc1ccccc1/C=N/[C@@H]1CCC[C@@H]2O[C@@H]21: 3
Brc1ccccc1/C=N\[C@@H]1CCC[C@@H]2O[C@@H]21: 27